# Bond strengths (computed, gas phase, 298.15 K, from a machine-learned potential, ±2 kJ/mol)

## C=CC(OC(C)=N)N(C)C

| bond | radicals formed | bond dissociation enthalpy (kJ/mol) |
| --- | --- | --- |
| C-C | vinyl radical ([CH]=C) + CC(=N)O[CH]N(C)C | 404 |
| C-O | C=C[CH]N(C)C + CC(=N)[O] | 265 |
| C-O | C=CC([O])N(C)C + C[C]=N | 408 |
| C-C | C=CC(O[C]=N)N(C)C + methyl radical ([CH3]) | 390 |
| C-N | C=C[CH]OC(C)=N + C[N]C | 282 |
| C-N | C=CC([N]C)OC(C)=N + methyl radical ([CH3]) | 336 |
| C-H | [CH]=CC(OC(C)=N)N(C)C + hydrogen atom ([H]) | 468 |
| C-H | C=[C]C(OC(C)=N)N(C)C + hydrogen atom ([H]) | 460 |
| C-H | C=C[C](OC(C)=N)N(C)C + hydrogen atom ([H]) | 346 |
| C-H | [CH2]C(=N)OC(C=C)N(C)C + hydrogen atom ([H]) | 403 |
| N-H | C=CC(OC(C)=[N])N(C)C + hydrogen atom ([H]) | 410 |
| C-H | [CH2]N(C)C(C=C)OC(C)=N + hydrogen atom ([H]) | 396 |

## Nc1ccc(C(CCO)C(=O)O)cc1

| bond | radicals formed | bond dissociation enthalpy (kJ/mol) |
| --- | --- | --- |
| C-N | amino radical ([NH2]) + O=C(O)C(CCO)c1cc[c]cc1 | 437 |
| C-C | Nc1cc[c]cc1 + O=C(O)[CH]CCO | 403 |
| C-C | Nc1ccc([CH]C(=O)O)cc1 + [CH2]CO | 309 |
| C-C | [CH2]C(C(=O)O)c1ccc(N)cc1 + [CH2]O | 371 |
| C-O | [CH2]CC(C(=O)O)c1ccc(N)cc1 + hydroxyl radical ([OH]) | 399 |
| C-C | Nc1ccc([CH]CCO)cc1 + O=[C]O | 331 |
| C-O | Nc1ccc(C([C]=O)CCO)cc1 + hydroxyl radical ([OH]) | 457 |
| N-H | [NH]c1ccc(C(CCO)C(=O)O)cc1 + hydrogen atom ([H]) | 380 |
| C-H | Nc1[c]cc(C(CCO)C(=O)O)cc1 + hydrogen atom ([H]) | 474 |
| C-H | Nc1c[c]c(C(CCO)C(=O)O)cc1 + hydrogen atom ([H]) | 472 |
| C-H | Nc1ccc([C](CCO)C(=O)O)cc1 + hydrogen atom ([H]) | 358 |
| C-H | Nc1ccc(C([CH]CO)C(=O)O)cc1 + hydrogen atom ([H]) | 420 |
| C-H | Nc1ccc(C(C[CH]O)C(=O)O)cc1 + hydrogen atom ([H]) | 392 |
| O-H | Nc1ccc(C(CC[O])C(=O)O)cc1 + hydrogen atom ([H]) | 440 |
| O-H | Nc1ccc(C(CCO)C([O])=O)cc1 + hydrogen atom ([H]) | 458 |

## CC(=O)Nc1cccc2cc(C(F)(F)F)[nH]c12

| bond | radicals formed | bond dissociation enthalpy (kJ/mol) |
| --- | --- | --- |
| C-C | methyl radical ([CH3]) + O=[C]Nc1cccc2cc(C(F)(F)F)[nH]c12 | 378 |
| C-N | acetyl radical (C[C]=O) + [NH]c1cccc2cc(C(F)(F)F)[nH]c12 | 337 |
| C-N | CC([NH])=O + FC(F)(F)c1cc2ccc[c]c2[nH]1 | 475 |
| C-C | CC(=O)Nc1cccc2c[c][nH]c12 + F[C](F)F | 484 |
| C-F | CC(=O)Nc1cccc2cc([C](F)F)[nH]c12 + fluorine atom ([F]) | 496 |
| C-H | [CH2]C(=O)Nc1cccc2cc(C(F)(F)F)[nH]c12 + hydrogen atom ([H]) | 410 |
| N-H | CC(=O)[N]c1cccc2cc(C(F)(F)F)[nH]c12 + hydrogen atom ([H]) | 388 |
| C-H | CC(=O)Nc1[c]ccc2cc(C(F)(F)F)[nH]c12 + hydrogen atom ([H]) | 474 |
| C-H | CC(=O)Nc1c[c]cc2cc(C(F)(F)F)[nH]c12 + hydrogen atom ([H]) | 475 |
| C-H | CC(=O)Nc1cc[c]c2cc(C(F)(F)F)[nH]c12 + hydrogen atom ([H]) | 477 |
| C-H | CC(=O)Nc1cccc2[c]c(C(F)(F)F)[nH]c12 + hydrogen atom ([H]) | 506 |
| N-H | CC(=O)Nc1cccc2c1[N]C(C(F)(F)F)=C2 + hydrogen atom ([H]) | 380 |

## FCC1C=CC(C(F)(F)F)C=C1

| bond | radicals formed | bond dissociation enthalpy (kJ/mol) |
| --- | --- | --- |
| C-F | fluorine atom ([F]) + [CH2]C1C=CC(C(F)(F)F)C=C1 | 474 |
| C-C | [CH2]F + FC(F)(F)C1C=C[CH]C=C1 | 283 |
| C-C | FCC1C=C[CH]C=C1 + F[C](F)F | 317 |
| C-F | FCC1C=CC([C](F)F)C=C1 + fluorine atom ([F]) | 535 |
| C-H | F[CH]C1C=CC(C(F)(F)F)C=C1 + hydrogen atom ([H]) | 419 |
| C-H | FC[C]1C=CC(C(F)(F)F)C=C1 + hydrogen atom ([H]) | 320 |
| C-H | FCC1[C]=CC(C(F)(F)F)C=C1 + hydrogen atom ([H]) | 466 |
| C-H | FCC1C=[C]C(C(F)(F)F)C=C1 + hydrogen atom ([H]) | 466 |
| C-H | FCC1C=C[C](C(F)(F)F)C=C1 + hydrogen atom ([H]) | 323 |

## NCc1ccc2cccc(-c3ccccc3)c2c1

| bond | radicals formed | bond dissociation enthalpy (kJ/mol) |
| --- | --- | --- |
| C-N | amino radical ([NH2]) + [CH2]c1ccc2cccc(-c3ccccc3)c2c1 | 303 |
| C-C | [CH2]N + [c]1ccc2cccc(-c3ccccc3)c2c1 | 400 |
| C-C | NCc1ccc2ccc[c]c2c1 + phenyl radical ([c]1ccccc1) | 490 |
| N-H | [NH]Cc1ccc2cccc(-c3ccccc3)c2c1 + hydrogen atom ([H]) | 421 |
| C-H | N[CH]c1ccc2cccc(-c3ccccc3)c2c1 + hydrogen atom ([H]) | 328 |
| C-H | NCc1[c]cc2cccc(-c3ccccc3)c2c1 + hydrogen atom ([H]) | 473 |
| C-H | NCc1c[c]c2cccc(-c3ccccc3)c2c1 + hydrogen atom ([H]) | 471 |
| C-H | NCc1ccc2[c]ccc(-c3ccccc3)c2c1 + hydrogen atom ([H]) | 473 |
| C-H | NCc1ccc2c[c]cc(-c3ccccc3)c2c1 + hydrogen atom ([H]) | 471 |
| C-H | NCc1ccc2cc[c]c(-c3ccccc3)c2c1 + hydrogen atom ([H]) | 472 |
| C-H | NCc1ccc2cccc(-c3[c]cccc3)c2c1 + hydrogen atom ([H]) | 471 |
| C-H | NCc1ccc2cccc(-c3c[c]ccc3)c2c1 + hydrogen atom ([H]) | 470 |
| C-H | NCc1ccc2cccc(-c3cc[c]cc3)c2c1 + hydrogen atom ([H]) | 472 |
| C-H | NCc1[c]c2c(-c3ccccc3)cccc2cc1 + hydrogen atom ([H]) | 469 |

## CC(C)CNC(=O)C(C=O)CCl

| bond | radicals formed | bond dissociation enthalpy (kJ/mol) |
| --- | --- | --- |
| C-C | methyl radical ([CH3]) + C[CH]CNC(=O)C(C=O)CCl | 375 |
| C-C | isopropyl radical (C[CH]C) + [CH2]NC(=O)C(C=O)CCl | 346 |
| C-N | [CH2]C(C)C + [NH]C(=O)C(C=O)CCl | 420 |
| C-N | CC(C)C[NH] + O=[C]C(C=O)CCl | 421 |
| C-C | CC(C)CN[C]=O + O=C[CH]CCl | 333 |
| C-C | CC(C)CNC(=O)[CH]CCl + formyl radical ([CH]=O) | 326 |
| C-C | CC(C)CNC(=O)[CH]C=O + [CH2]Cl | 324 |
| C-Cl | [CH2]C(C=O)C(=O)NCC(C)C + chlorine atom ([Cl]) | 355 |
| C-H | [CH2]C(C)CNC(=O)C(C=O)CCl + hydrogen atom ([H]) | 427 |
| C-H | C[C](C)CNC(=O)C(C=O)CCl + hydrogen atom ([H]) | 410 |
| C-H | CC(C)[CH]NC(=O)C(C=O)CCl + hydrogen atom ([H]) | 394 |
| N-H | CC(C)C[N]C(=O)C(C=O)CCl + hydrogen atom ([H]) | 458 |
| C-H | CC(C)CNC(=O)[C](C=O)CCl + hydrogen atom ([H]) | 367 |
| C-H | CC(C)CNC(=O)C([C]=O)CCl + hydrogen atom ([H]) | 380 |
| C-H | CC(C)CNC(=O)C([CH]Cl)C=O + hydrogen atom ([H]) | 411 |